Isomers, calculated (isolated molecules, 298.15 K):

C11H13NO4S (±0.3 kcal/mol):

isomer	ΔH relative to the lowest isomer listed (kcal/mol)
Cc1ccc(CC(=O)O/N=C/S(C)(=O)=O)cc1	0.0
Cc1ccc(CC(=O)O/N=C\S(C)(=O)=O)cc1	0.6

C11H16N6OS2 (±0.3 kcal/mol):

isomer	ΔH relative to the lowest isomer listed (kcal/mol)
CSCN(CN)c1cc(N(C)C=O)nn1/C(S)=C/C#N	0.0
CSCN(CN)c1cc(N(C)C=O)nn1/C(S)=C\C#N	0.8

C7H14N2O2 (±0.5 kcal/mol):

isomer	ΔH relative to the lowest isomer listed (kcal/mol)
CC[C@H](N)C(=O)NCC(C)=O	0.0
CC(=O)CCOC(=N)CCN	19.3
COCCN(C)/C=C/C(N)=O	28.0
CC(=O)NN1CCO[C@H](C)C1	31.1
CO[C@](O)(CC#N)CN(C)C	33.1
COC[C@](N)(C#N)CCCO	33.3
N[C@H]1CCCC[C@H]([N+](=O)[O-])C1	68.8
CCN1CCC([N+](=O)[O-])CC1	73.7

C9H8N6O2 (±0.3 kcal/mol):

isomer	ΔH relative to the lowest isomer listed (kcal/mol)
CC(=O)Nc1cnc2ncnc(/C=N\O)c2n1	0.0
CC(=O)Nc1cnc2ncnc(/C=N/O)c2n1	1.7

C10H14N4O3S2 (±0.3 kcal/mol):

isomer	ΔH relative to the lowest isomer listed (kcal/mol)
C[C@H]1OCC[C@]2(Sc3snnc3/C=N/O)CON[C@H]12	0.0
C[C@H]1OCC[C@]2(Sc3snnc3/C=N\O)CON[C@H]12	0.5
C[C@H]1OCC[C@]2(Sc3snnc3/C=N/O)CON[C@@H]12	7.7
C[C@H]1OCC[C@]2(Sc3snnc3/C=N\O)CON[C@@H]12	11.5

C12H10N2O2S (±0.3 kcal/mol):

isomer	ΔH relative to the lowest isomer listed (kcal/mol)
C=C[C@H](S/C=C/c1ccc(C#N)cc1)[N+](=O)[O-]	0.0
C=C[C@H](S/C=C\c1ccc(C#N)cc1)[N+](=O)[O-]	0.9

C5H8O2S2 (±0.19 kcal/mol):

isomer	ΔH relative to the lowest isomer listed (kcal/mol)
C=C(/C=C/S)S(C)(=O)=O	0.0
C=C(/C=C\S)S(C)(=O)=O	0.4

C5H8O2 (±0.17 kcal/mol):

isomer	ΔH relative to the lowest isomer listed (kcal/mol)
OC/C=C/[C@H]1CO1	0.0
OC/C=C\[C@H]1CO1	1.8